**Geometry and vibrations (computed, isolated molecules, Å, at the energy minimum)**

O=C(C[C@@H](O)c1ccco1)C[N+](=O)[O-], C8H9NO5

Harmonic vibrations (cm^-1): 15, 40, 46, 54, 72, 85, 142, 210, 223, 303, 354, 438, 449, 464, 482, 485, 541, 608, 655, 676, 745, 755, 786, 829, 842, 875, 885, 898, 943, 968, 972, 1022, 1068, 1097, 1133, 1153, 1174, 1199, 1232, 1242, 1256, 1281, 1325, 1351, 1396, 1409, 1413, 1436, 1446, 1456, 1557, 1614, 1657, 1768, 3009, 3041, 3088, 3112, 3187, 3263, 3284, 3296, 3813
Zero-point energy: 108.1 kcal/mol
Entropy at 298.15 K (vibrations below 60 cm^-1 counted as 60): 489.3 J/(mol K)
Rotational constants (GHz): 1.161, 0.383, 0.318

23
O=C(C[C@@H](O)c1ccco1)C[N+](=O)[O-]
O -1.4148 -2.5105 0.2826
C -0.2977 -2.1261 0.0204
C 0.0957 -0.6776 -0.0114
C -1.1044 0.2380 0.2119
O -1.6650 0.0538 1.4933
C -0.7009 1.6677 0.1191
C -0.7802 2.7076 0.9814
C -0.2136 3.8321 0.2931
C 0.1621 3.3808 -0.9256
O -0.1266 2.0538 -1.0536
C 0.7480 -3.2011 -0.2715
N 2.0617 -2.6245 -0.6533
O 2.8448 -2.3753 0.2503
O 2.2475 -2.4011 -1.8398
H 0.5778 -0.4572 -0.9674
H 0.8458 -0.5058 0.7661
H -1.8486 0.0260 -0.5639
H -2.0634 -0.8213 1.4880
H -1.1912 2.6690 1.9730
H -0.1027 4.8366 0.6600
H 0.6250 3.8426 -1.7771
H 0.8988 -3.7963 0.6235
H 0.4018 -3.8110 -1.0995

O=C(CC1CC1)C[C@@H](O)[C@H]1CO1, C9H14O3

Harmonic vibrations (cm^-1): 48, 56, 67, 92, 114, 148, 231, 233, 257, 313, 357, 385, 422, 476, 518, 548, 622, 738, 760, 778, 815, 820, 860, 878, 900, 922, 950, 972, 1002, 1009, 1042, 1055, 1077, 1081, 1112, 1130, 1154, 1159, 1168, 1184, 1202, 1229, 1239, 1254, 1283, 1286, 1342, 1380, 1392, 1430, 1436, 1457, 1468, 1479, 1481, 1523, 1526, 1753, 3011, 3039, 3058, 3059, 3113, 3116, 3130, 3142, 3151, 3181, 3229, 3235, 3246, 3691
Zero-point energy: 138.7 kcal/mol
Entropy at 298.15 K (vibrations below 60 cm^-1 counted as 60): 459.9 J/(mol K)
Rotational constants (GHz): 1.537, 0.639, 0.540

26
O=C(CC1CC1)C[C@@H](O)[C@H]1CO1
O -1.1696 -0.1818 -1.6174
C -0.3757 0.5749 -1.0920
C 1.1068 0.3106 -1.0759
C 1.4931 -1.0294 -1.6245
C 1.4445 -2.2142 -0.7080
C 2.7719 -1.6606 -1.1520
C -0.8726 1.8470 -0.4303
C -1.7893 1.5284 0.7604
O -2.8775 0.7253 0.3791
C -0.9860 0.9186 1.8871
C -1.4468 -0.2548 2.6176
O -0.4158 -0.3671 1.6215
H 1.5864 1.1294 -1.6248
H 1.4396 0.4104 -0.0384
H 1.2112 -1.2065 -2.6524
H 1.1312 -2.0292 0.3089
H 1.1269 -3.1583 -1.1222
H 3.3483 -2.2333 -1.8619
H 3.3586 -1.1171 -0.4256
H -0.0391 2.4668 -0.0994
H -1.4499 2.4015 -1.1704
H -2.2004 2.4692 1.1353
H -2.5914 0.1752 -0.3635
H -0.3058 1.6043 2.3850
H -2.3914 -0.6935 2.3319
H -1.1073 -0.4161 3.6319

O=C(CC1CCC1)C[C@@H](O)C(=O)O, C9H14O4

Harmonic vibrations (cm^-1): 25, 31, 50, 54, 97, 132, 142, 177, 248, 286, 346, 363, 407, 437, 521, 546, 559, 578, 628, 664, 699, 735, 770, 789, 846, 886, 899, 920, 937, 940, 970, 984, 1023, 1068, 1085, 1123, 1154, 1185, 1202, 1207, 1223, 1231, 1259, 1262, 1267, 1273, 1278, 1294, 1316, 1352, 1389, 1392, 1402, 1440, 1457, 1480, 1485, 1493, 1519, 1746, 1844, 3028, 3040, 3044, 3049, 3058, 3063, 3073, 3106, 3109, 3119, 3122, 3138, 3691, 3739
Zero-point energy: 142.2 kcal/mol
Entropy at 298.15 K (vibrations below 60 cm^-1 counted as 60): 485.5 J/(mol K)
Rotational constants (GHz): 1.690, 0.342, 0.312

27
O=C(CC1CCC1)C[C@@H](O)C(=O)O
O -1.5838 -1.0927 0.7207
C -0.6618 -0.3081 0.8583
C 0.7409 -0.7812 1.1213
C 1.5458 -0.7848 -0.1727
C 1.1309 -1.7526 -1.3039
C 2.6322 -1.9663 -1.5977
C 2.9342 -1.4609 -0.1698
C -0.8796 1.1826 0.7391
C -2.2254 1.5137 0.1179
O -3.3047 1.0444 0.9018
C -2.3728 3.0200 -0.0447
O -1.5390 3.6867 -0.5925
O -3.4952 3.5366 0.4596
H 0.6895 -1.7920 1.5250
H 1.2213 -0.1260 1.8517
H 1.6365 0.2284 -0.5697
H 0.4970 -1.3686 -2.1001
H 0.6744 -2.6514 -0.8887
H 2.9604 -2.9683 -1.8607
H 2.9912 -1.2644 -2.3483
H 3.8071 -0.8311 -0.0141
H 2.9547 -2.2869 0.5416
H -0.8176 1.6086 1.7451
H -0.0789 1.6373 0.1554
H -2.2707 1.0850 -0.8880
H -3.1955 0.0861 0.9534
H -3.9910 2.8059 0.8601

O=C(C[C@@H]1CO1)C[C@@H](O)[N+](=O)[O-], C6H9NO5

Harmonic vibrations (cm^-1): 49, 59, 70, 99, 127, 152, 226, 275, 310, 316, 361, 408, 448, 514, 608, 625, 632, 706, 762, 803, 838, 868, 874, 920, 970, 974, 1012, 1074, 1091, 1151, 1169, 1180, 1185, 1237, 1245, 1295, 1324, 1341, 1345, 1402, 1410, 1445, 1449, 1483, 1491, 1542, 1626, 1758, 3048, 3052, 3117, 3125, 3126, 3142, 3142, 3226, 3665
Zero-point energy: 101.3 kcal/mol
Entropy at 298.15 K (vibrations below 60 cm^-1 counted as 60): 448.3 J/(mol K)
Rotational constants (GHz): 1.377, 0.854, 0.669

21
O=C(C[C@@H]1CO1)C[C@@H](O)[N+](=O)[O-]
O 0.0434 0.1124 -1.9032
C 0.6382 -0.2098 -0.8937
C 0.8603 -1.6647 -0.5577
C -0.2175 -2.1674 0.3751
C -1.6013 -1.7061 0.2996
O -0.7146 -1.2179 1.3203
C 1.1993 0.8147 0.0722
C 0.4448 2.1393 0.0931
O 0.2226 2.7033 -1.1296
N -0.8826 1.8805 0.8261
O -0.8508 1.9710 2.0413
O -1.8499 1.5753 0.1526
H 1.8327 -1.7848 -0.0761
H 0.8465 -2.2418 -1.4811
H -0.0346 -3.1509 0.7928
H -2.3874 -2.3532 0.6635
H -1.8867 -0.9693 -0.4395
H 1.2381 0.3960 1.0759
H 2.2247 1.0229 -0.2453
H 0.9434 2.8565 0.7373
H -0.0686 1.9939 -1.7234

O=C(C[C@@H]1CO1)C[C@@H](O)c1ccco1, C10H12O4

Harmonic vibrations (cm^-1): 36, 41, 56, 68, 90, 124, 184, 209, 215, 294, 360, 382, 418, 443, 487, 516, 548, 609, 642, 651, 748, 775, 817, 833, 864, 883, 885, 891, 897, 922, 946, 1001, 1011, 1024, 1075, 1078, 1102, 1129, 1144, 1162, 1171, 1181, 1211, 1225, 1240, 1251, 1259, 1291, 1346, 1367, 1390, 1421, 1441, 1455, 1473, 1479, 1539, 1551, 1642, 1748, 3030, 3059, 3071, 3075, 3111, 3131, 3159, 3211, 3260, 3278, 3292, 3718
Zero-point energy: 131.0 kcal/mol
Entropy at 298.15 K (vibrations below 60 cm^-1 counted as 60): 482.1 J/(mol K)
Rotational constants (GHz): 0.882, 0.616, 0.447

26
O=C(C[C@@H]1CO1)C[C@@H](O)c1ccco1
O -2.2839 0.2386 -0.3491
C -1.3268 0.9553 -0.1201
C -0.3414 1.3393 -1.1911
C -0.5826 0.6393 -2.4932
C 0.0981 -0.6155 -2.7905
O 0.5352 0.6154 -3.3821
C -1.0497 1.4281 1.2888
C -0.7035 0.2040 2.1560
O -1.7990 -0.6665 2.2887
C 0.4740 -0.5252 1.5839
C 0.6383 -1.7802 1.1011
C 1.9941 -1.8528 0.6353
C 2.5414 -0.6380 0.8719
O 1.6268 0.1927 1.4506
H -0.3814 2.4264 -1.3137
H 0.6644 1.1143 -0.8265
H -1.5331 0.8301 -2.9754
H -0.3526 -1.3164 -3.4799
H 0.7732 -1.0308 -2.0517
H -0.2258 2.1395 1.3097
H -1.9465 1.8925 1.6972
H -0.4548 0.5570 3.1581
H -2.2617 -0.6790 1.4403
H -0.1105 -2.5509 1.0920
H 2.4914 -2.6977 0.1933
H 3.5164 -0.2195 0.7066